# Computed enthalpies of isomers of C13H17F (isolated molecules, 298.15 K, from a machine-learned potential, ±0.2 kcal/mol)

isomer: relative enthalpy (kcal/mol)
F[C@H]1CC[C@@H](Cc2ccccc2)CC1: 0.0
F[C@H]1CC[C@H](Cc2ccccc2)CC1: 0.1